## Heats of reaction, computed (isolated molecules, 298.15 K, ±3 kJ/mol)

reaction: type | heat of reaction (kJ/mol) | Gibbs energy of reaction (kJ/mol) | log10 K
CN(C)C1CCC(Cl)(c2ccco2)C1=O + Cl ⇌ CN(C)C1CCC(c2ccco2)C1=O + ClCl: reverse of the chlorination of a saturated carbon | 121 | 117 | -20.5
CN=CC1CCC(C(=O)OC)C1=O + O ⇌ COC(=O)C1CCC(C=O)C1=O + CN: reverse of the imine formation with methylamine | 20 | 13 | -2.3
COC(=O)C1CCCC1(O)O ⇌ COC(=O)C1CCCC1=O + O: reverse of the hydration of the carbonyl group | 28 | -21 | 3.7
COC1CCC(C2CCC2)C1O ⇌ COC1CCC(C2CCC2)C1=O + [H][H]: reverse of the hydrogenation of the C=O bond | 67 | 32 | -5.5